Bond dissociation enthalpy by substituent (calculated, gas phase, 298.15 K, machine-learned potential, ±2 kJ/mol)

{"substituent": "acetamido", "molecule": "CC(=O)Nc1ccoc1", "product": "CC(=O)Nc1[c]coc1 + [H]", "bond_dissociation_enthalpy_kj_per_mol": 502.6}
{"substituent": "benzyl", "molecule": "c1ccc(Cc2ccoc2)cc1", "product": "[c]1cocc1Cc1ccccc1 + [H]", "bond_dissociation_enthalpy_kj_per_mol": 501.0}
{"substituent": "acetyl", "molecule": "CC(=O)c1ccoc1", "product": "CC(=O)c1[c]coc1 + [H]", "bond_dissociation_enthalpy_kj_per_mol": 505.2}
{"substituent": "phenyl", "molecule": "c1ccc(-c2ccoc2)cc1", "product": "[c]1cocc1-c1ccccc1 + [H]", "bond_dissociation_enthalpy_kj_per_mol": 500.9}
{"substituent": "hydroxymethyl", "molecule": "OCc1ccoc1", "product": "OCc1[c]coc1 + [H]", "bond_dissociation_enthalpy_kj_per_mol": 503.7}
{"substituent": "carbamoyl", "molecule": "NC(=O)c1ccoc1", "product": "NC(=O)c1[c]coc1 + [H]", "bond_dissociation_enthalpy_kj_per_mol": 499.5}
{"substituent": "methoxy", "molecule": "COc1ccoc1", "product": "COc1[c]coc1 + [H]", "bond_dissociation_enthalpy_kj_per_mol": 506.5}
{"substituent": "bromo", "molecule": "Brc1ccoc1", "product": "Brc1[c]coc1 + [H]", "bond_dissociation_enthalpy_kj_per_mol": 507.7}
{"substituent": "methylthio", "molecule": "CSc1ccoc1", "product": "CSc1[c]coc1 + [H]", "bond_dissociation_enthalpy_kj_per_mol": 503.9}
{"substituent": "mercapto", "molecule": "Sc1ccoc1", "product": "Sc1[c]coc1 + [H]", "bond_dissociation_enthalpy_kj_per_mol": 500.2}
{"substituent": "methoxycarbonyl", "molecule": "COC(=O)c1ccoc1", "product": "COC(=O)c1[c]coc1 + [H]", "bond_dissociation_enthalpy_kj_per_mol": 507.8}
{"substituent": "methylsulfonyl", "molecule": "CS(=O)(=O)c1ccoc1", "product": "CS(=O)(=O)c1[c]coc1 + [H]", "bond_dissociation_enthalpy_kj_per_mol": 509.0}
{"substituent": "vinyl", "molecule": "C=Cc1ccoc1", "product": "C=Cc1[c]coc1 + [H]", "bond_dissociation_enthalpy_kj_per_mol": 501.5}
{"substituent": "isopropyl", "molecule": "CC(C)c1ccoc1", "product": "CC(C)c1[c]coc1 + [H]", "bond_dissociation_enthalpy_kj_per_mol": 499.6}
{"substituent": "trifluoromethyl", "molecule": "FC(F)(F)c1ccoc1", "product": "FC(F)(F)c1[c]coc1 + [H]", "bond_dissociation_enthalpy_kj_per_mol": 503.3}
{"substituent": "carboxy", "molecule": "O=C(O)c1ccoc1", "product": "O=C(O)c1[c]coc1 + [H]", "bond_dissociation_enthalpy_kj_per_mol": 509.0}
{"substituent": "formyl", "molecule": "O=Cc1ccoc1", "product": "O=Cc1[c]coc1 + [H]", "bond_dissociation_enthalpy_kj_per_mol": 509.2}
{"substituent": "cyclopropyl", "molecule": "c1cc(C2CC2)co1", "product": "[c]1cocc1C1CC1 + [H]", "bond_dissociation_enthalpy_kj_per_mol": 500.3}
{"substituent": "hydroxy", "molecule": "Oc1ccoc1", "product": "Oc1[c]coc1 + [H]", "bond_dissociation_enthalpy_kj_per_mol": 504.1}
{"substituent": "tert-butyl", "molecule": "CC(C)(C)c1ccoc1", "product": "CC(C)(C)c1[c]coc1 + [H]", "bond_dissociation_enthalpy_kj_per_mol": 499.1}